**Reaction enthalpies from bond strengths, calculated (gas phase, 298.15 K, bond dissociation enthalpies in kJ/mol, from a machine-learned potential, ±2 kJ/mol)**

ClC(CCc1cccs1)C1CCC1 + OO → Oc1cccs1 + OCCC(Cl)C1CCC1
Broken: C-C in ClC(CCc1cccs1)C1CCC1 458, O-O in OO 210
Formed: C-O in Oc1cccs1 463, C-O in OCCC(Cl)C1CCC1 397
ΔH = 668 - 860 = -192 kJ/mol

CC(=O)Nc1ccnc(C#N)c1 + OO → N#CO + CC(=O)Nc1ccnc(O)c1
Broken: C-C in CC(=O)Nc1ccnc(C#N)c1 529, O-O in OO 210
Formed: C-O in N#CO 492, C-O in CC(=O)Nc1ccnc(O)c1 482
ΔH = 739 - 974 = -235 kJ/mol

CS(=O)(=O)C1CCCC1N + CCl → CN + CS(=O)(=O)C1CCCC1Cl
Broken: N-C in CS(=O)(=O)C1CCCC1N 356, C-Cl in CCl 350
Formed: N-C in CN 352, C-Cl in CS(=O)(=O)C1CCCC1Cl 345
ΔH = 706 - 697 = 9 kJ/mol